# Bond dissociation enthalpies (calculated, gas phase, 298.15 K, machine-learned potential, ±2 kJ/mol)

## NC(N)c1ccccc1

| bond | radicals formed | bond dissociation enthalpy (kJ/mol) |
| --- | --- | --- |
| C-N | amino radical ([NH2]) + N[CH]c1ccccc1 | 296 |
| C-C | N[CH]N + phenyl radical ([c]1ccccc1) | 400 |
| N-H | [NH]C(N)c1ccccc1 + hydrogen atom ([H]) | 425 |
| C-H | N[C](N)c1ccccc1 + hydrogen atom ([H]) | 329 |
| C-H | NC(N)c1[c]cccc1 + hydrogen atom ([H]) | 471 |
| C-H | NC(N)c1c[c]ccc1 + hydrogen atom ([H]) | 470 |
| C-H | NC(N)c1cc[c]cc1 + hydrogen atom ([H]) | 472 |

## Cc1cccc(C(=O)NCCN)c1

| bond | radicals formed | bond dissociation enthalpy (kJ/mol) |
| --- | --- | --- |
| C-C | methyl radical ([CH3]) + NCCNC(=O)c1c[c]ccc1 | 432 |
| C-C | Cc1c[c]ccc1 + NCCN[C]=O | 423 |
| C-N | Cc1cccc([C]=O)c1 + [NH]CCN | 405 |
| C-N | Cc1cccc(C([NH])=O)c1 + [CH2]CN | 405 |
| C-C | [CH2]NC(=O)c1cccc(C)c1 + [CH2]N | 325 |
| C-N | [CH2]CNC(=O)c1cccc(C)c1 + amino radical ([NH2]) | 369 |
| C-H | [CH2]c1cccc(C(=O)NCCN)c1 + hydrogen atom ([H]) | 376 |
| C-H | Cc1[c]ccc(C(=O)NCCN)c1 + hydrogen atom ([H]) | 471 |
| C-H | Cc1c[c]cc(C(=O)NCCN)c1 + hydrogen atom ([H]) | 471 |
| C-H | Cc1cc[c]c(C(=O)NCCN)c1 + hydrogen atom ([H]) | 466 |
| N-H | Cc1cccc(C(=O)[N]CCN)c1 + hydrogen atom ([H]) | 446 |
| C-H | Cc1cccc(C(=O)N[CH]CN)c1 + hydrogen atom ([H]) | 384 |
| C-H | Cc1cccc(C(=O)NC[CH]N)c1 + hydrogen atom ([H]) | 385 |
| N-H | Cc1cccc(C(=O)NCC[NH])c1 + hydrogen atom ([H]) | 419 |
| C-H | Cc1[c]c(C(=O)NCCN)ccc1 + hydrogen atom ([H]) | 464 |

## C(#Cc1cccs1)Cc1ccco1

| bond | radicals formed | bond dissociation enthalpy (kJ/mol) |
| --- | --- | --- |
| C-C | [C]#CCc1ccco1 + [c]1cccs1 | 602 |
| C-C | [C]#Cc1cccs1 + [CH2]c1ccco1 | 424 |
| C-C | [CH2]C#Cc1cccs1 + [c]1ccco1 | 398 |
| C-H | C(#Cc1[c]ccs1)Cc1ccco1 + hydrogen atom ([H]) | 487 |
| C-H | C(#Cc1c[c]cs1)Cc1ccco1 + hydrogen atom ([H]) | 480 |
| C-H | C(#Cc1cc[c]s1)Cc1ccco1 + hydrogen atom ([H]) | 488 |
| C-H | C(#Cc1cccs1)[CH]c1ccco1 + hydrogen atom ([H]) | 311 |
| C-H | C(#Cc1cccs1)Cc1[c]cco1 + hydrogen atom ([H]) | 502 |
| C-H | C(#Cc1cccs1)Cc1c[c]co1 + hydrogen atom ([H]) | 497 |
| C-H | C(#Cc1cccs1)Cc1cc[c]o1 + hydrogen atom ([H]) | 497 |